Computed enthalpies of isomers of C17H18O (isolated molecules, 298.15 K, ±3 kJ/mol)

{"isomer": "CC(=O)CCc1cccc(Cc2ccccc2)c1", "relative_enthalpy_kj_per_mol": 0}
{"isomer": "C=C(C)Cc1cccc(-c2ccc(OC)cc2)c1", "relative_enthalpy_kj_per_mol": 89}
{"isomer": "C=CCCc1cccc(-c2ccc(OC)cc2)c1", "relative_enthalpy_kj_per_mol": 105}